Calculated positions (Å), relaxed molecules. Atoms in the order of the SMILES, hydrogens last

**N#CCSSCBr**

Bonds of each atom but hydrogen, with their lengths:
N1: C2 1.156
C2: N1 1.156, C3 1.456
C3: C2 1.456, S4 1.824, H8 1.089, H9 1.087
S4: C3 1.824, S5 2.028
S5: S4 2.028, C6 1.795
C6: S5 1.795, Br7 1.939, H10 1.082, H11 1.087
Br7: C6 1.939

N1: at (-0.329, 0.114, -2.336)
C2: at (0.597, -0.005, -1.654)
C3: at (1.726, -0.146, -0.745)
S4: at (1.209, -0.731, 0.904)
S5: at (0.006, 0.775, 1.533)
C6: at (-1.623, 0.254, 0.988)
Br7: at (-2.347, -1.246, 1.980)
H8: at (2.418, -0.897, -1.124)
H9: at (2.246, 0.804, -0.652)
H10: at (-1.622, -0.024, -0.058)
H11: at (-2.282, 1.101, 1.161)

**CC(C)c1cccnc1CCl**

Bonds of each atom but hydrogen, with their lengths:
C1: C2 1.529, H12 1.090, H13 1.089, H14 1.090
C2: C1 1.529, C3 1.529, C4 1.511, H15 1.090
C3: C2 1.529, H16 1.090, H17 1.089, H18 1.090
C4: C2 1.511, C5 1.393, C9 1.401
C5: C4 1.393, C6 1.386, H19 1.081
C6: C5 1.386, C7 1.389, H20 1.080
C7: C6 1.389, N8 1.332, H21 1.081
N8: C7 1.332, C9 1.339
C9: C4 1.401, N8 1.339, C10 1.500
C10: C9 1.500, Cl11 1.796, H22 1.085, H23 1.082
Cl11: C10 1.796

C1: at (2.146, -0.300, 0.779)
C2: at (1.054, 0.637, 0.262)
C3: at (0.855, 1.817, 1.213)
C4: at (-0.241, -0.111, 0.044)
C5: at (-0.892, -0.713, 1.119)
C6: at (-2.075, -1.407, 0.917)
C7: at (-2.584, -1.478, -0.373)
N8: at (-1.987, -0.912, -1.420)
C9: at (-0.843, -0.247, -1.214)
C10: at (-0.251, 0.354, -2.454)
Cl11: at (1.202, -0.557, -2.988)
H12: at (3.083, 0.244, 0.896)
H13: at (2.309, -1.126, 0.089)
H14: at (1.875, -0.713, 1.751)
H15: at (1.394, 1.029, -0.696)
H16: at (1.788, 2.368, 1.331)
H17: at (0.095, 2.502, 0.840)
H18: at (0.543, 1.475, 2.200)
H19: at (-0.472, -0.641, 2.113)
H20: at (-2.591, -1.885, 1.737)
H21: at (-3.504, -2.007, -0.578)
H22: at (0.070, 1.381, -2.314)
H23: at (-0.974, 0.290, -3.257)

**C=CCCC(=O)/C=C(/O)C(=O)O**

Bonds of each atom but hydrogen, with their lengths:
C1: C2 1.332, H13 1.083, H14 1.080
C2: C1 1.332, C3 1.498, H15 1.083
C3: C2 1.498, C4 1.524, H16 1.090, H17 1.091
C4: C3 1.524, C5 1.507, H18 1.093, H19 1.095
C5: C4 1.507, O6 1.233, C7 1.456
O6: C5 1.233
C7: C5 1.456, C8 1.354, H20 1.081
C8: C7 1.354, O9 1.330, C10 1.523
O9: C8 1.330, H21 0.979
C10: C8 1.523, O11 1.212, O12 1.302
O11: C10 1.212
O12: C10 1.302, H22 1.005

C7=C8 E: C5 and O9 on opposite sides

C1: at (2.596, 2.840, -0.733)
C2: at (2.107, 1.696, -0.256)
C3: at (2.056, 0.420, -1.039)
C4: at (0.629, -0.043, -1.306)
C5: at (-0.107, -0.517, -0.079)
O6: at (0.501, -0.673, 0.982)
C7: at (-1.525, -0.787, -0.271)
C8: at (-2.434, -1.244, 0.623)
O9: at (-3.688, -1.425, 0.219)
C10: at (-2.297, -1.610, 2.095)
O11: at (-3.309, -1.992, 2.642)
O12: at (-1.147, -1.509, 2.697)
H13: at (3.007, 2.904, -1.733)
H14: at (2.606, 3.739, -0.135)
H15: at (1.709, 1.662, 0.751)
H16: at (2.561, 0.561, -1.995)
H17: at (2.583, -0.367, -0.498)
H18: at (0.041, 0.752, -1.772)
H19: at (0.616, -0.879, -2.013)
H20: at (-1.911, -0.602, -1.264)
H21: at (-4.158, -1.749, 1.014)
H22: at (-0.435, -1.180, 2.069)

**C=C[C@H](NC(C)=O)SC#N**

Bonds of each atom but hydrogen, with their lengths:
C1: C2 1.331, H11 1.080, H12 1.080
C2: C1 1.331, C3 1.493, H13 1.082
C3: C2 1.493, N4 1.419, S8 1.877, H14 1.090
N4: C3 1.419, C5 1.379, H15 1.007
C5: N4 1.379, C6 1.504, O7 1.212
C6: C5 1.504, H16 1.089, H17 1.084, H18 1.089
O7: C5 1.212
S8: C3 1.877, C9 1.686
C9: S8 1.686, N10 1.163
N10: C9 1.163

C3 [C@H]: H14, N4, S8 anticlockwise seen from C2

C1: at (0.879, -1.655, 1.739)
C2: at (0.073, -1.983, 0.732)
C3: at (-0.306, -1.071, -0.388)
N4: at (0.210, 0.245, -0.268)
C5: at (0.445, 0.999, -1.398)
C6: at (0.808, 2.434, -1.129)
O7: at (0.397, 0.512, -2.507)
S8: at (-2.173, -1.074, -0.582)
C9: at (-2.498, -0.288, 0.874)
N10: at (-2.667, 0.291, 1.868)
H11: at (1.105, -2.372, 2.514)
H12: at (1.345, -0.683, 1.810)
H13: at (-0.371, -2.969, 0.685)
H14: at (0.002, -1.464, -1.357)
H15: at (0.039, 0.728, 0.599)
H16: at (1.799, 2.483, -0.680)
H17: at (0.813, 2.974, -2.069)
H18: at (0.100, 2.896, -0.442)

**CSCC(=O)Cc1ccc(C#N)cc1**

Bonds of each atom but hydrogen, with their lengths:
C1: S2 1.803, H15 1.087, H16 1.088, H17 1.089
S2: C1 1.803, C3 1.807
C3: S2 1.807, C4 1.509, H18 1.091, H19 1.088
C4: C3 1.509, O5 1.210, C6 1.524
O5: C4 1.210
C6: C4 1.524, C7 1.508, H20 1.091, H21 1.088
C7: C6 1.508, C8 1.396, C14 1.394
C8: C7 1.396, C9 1.386, H22 1.080
C9: C8 1.386, C10 1.395, H23 1.081
C10: C9 1.395, C11 1.435, C13 1.395
C11: C10 1.435, N12 1.158
N12: C11 1.158
C13: C10 1.395, C14 1.387, H24 1.079
C14: C7 1.394, C13 1.387, H25 1.082

C1: at (-0.400, 0.646, -2.491)
S2: at (-2.053, 0.935, -1.832)
C3: at (-1.732, 2.425, -0.861)
C4: at (-0.677, 2.157, 0.184)
O5: at (0.395, 2.718, 0.149)
C6: at (-0.984, 1.115, 1.253)
C7: at (-0.105, -0.100, 1.093)
C8: at (1.271, -0.008, 1.309)
C9: at (2.088, -1.113, 1.126)
C10: at (1.532, -2.328, 0.725)
C11: at (2.374, -3.473, 0.530)
N12: at (3.054, -4.397, 0.370)
C13: at (0.157, -2.432, 0.511)
C14: at (-0.651, -1.319, 0.693)
H15: at (-0.046, 1.521, -3.031)
H16: at (-0.487, -0.191, -3.180)
H17: at (0.303, 0.385, -1.702)
H18: at (-2.682, 2.673, -0.386)
H19: at (-1.409, 3.245, -1.499)
H20: at (-0.785, 1.592, 2.214)
H21: at (-2.032, 0.824, 1.213)
H22: at (1.700, 0.938, 1.605)
H23: at (3.154, -1.041, 1.291)
H24: at (-0.267, -3.375, 0.201)
H25: at (-1.715, -1.392, 0.510)

**C=Cc1cccc(C[SiH3])c1**

Bonds of each atom but hydrogen, with their lengths:
C1: C2 1.337, H11 1.081, H12 1.079
C2: C1 1.337, C3 1.468, H13 1.085
C3: C2 1.468, C4 1.400, C10 1.395
C4: C3 1.400, C5 1.385, H14 1.080
C5: C4 1.385, C6 1.393, H15 1.081
C6: C5 1.393, C7 1.393, H16 1.082
C7: C6 1.393, C8 1.503, C10 1.396
C8: C7 1.503, Si9 1.878, H17 1.091, H18 1.092
Si9: C8 1.878, H19 1.476, H20 1.479, H21 1.475
C10: C3 1.395, C7 1.396, H22 1.085

C1: at (0.595, 2.508, 2.938)
C2: at (0.027, 2.080, 1.806)
C3: at (0.140, 0.737, 1.223)
C4: at (0.937, -0.269, 1.782)
C5: at (1.001, -1.518, 1.187)
C6: at (0.277, -1.789, 0.028)
C7: at (-0.525, -0.807, -0.548)
C8: at (-1.277, -1.070, -1.822)
Si9: at (-0.255, -0.586, -3.322)
C10: at (-0.575, 0.449, 0.060)
H11: at (1.217, 1.870, 3.550)
H12: at (0.446, 3.521, 3.278)
H13: at (-0.589, 2.774, 1.244)
H14: at (1.507, -0.075, 2.679)
H15: at (1.618, -2.290, 1.625)
H16: at (0.334, -2.769, -0.427)
H17: at (-2.210, -0.504, -1.841)
H18: at (-1.538, -2.127, -1.901)
H19: at (0.070, 0.852, -3.251)
H20: at (-1.007, -0.849, -4.568)
H21: at (0.999, -1.363, -3.342)
H22: at (-1.192, 1.225, -0.380)